## Conformers, calculated (isolated molecules, atoms numbered as in the SMILES, hydrogens last, from a machine-learned potential, ±0.1 kcal/mol)

### CCc1ccc(C(C)=O)[nH]1

| conformer | shape | relative energy (kcal/mol) |
| --- | --- | --- |
| 1 | C1-C2-C3-C4 112°; C5-C6-C7-C8 -1° | 0.00 |
| 2 | C1-C2-C3-C4 93°; C5-C6-C7-C8 179° | 4.70 |

### Nc1ccncc1CO

| conformer | shape | relative energy (kcal/mol) |
| --- | --- | --- |
| 1 | H10-N1-C2-C3 153°; C6-C7-C8-O9 -124°; C7-C8-O9-H17 59°; hydrogen bond N1-H···O9 2.17 Å | 0.00 |
| 2 | H10-N1-C2-C3 -17°; C6-C7-C8-O9 124°; C7-C8-O9-H17 180°; hydrogen bond N1-H···O9 2.13 Å | 1.27 |
| 3 | H10-N1-C2-C3 20°; C6-C7-C8-O9 0°; C7-C8-O9-H17 176° | 4.84 |

### C#CCCOCOCCN

| conformer | shape | relative energy (kcal/mol) |
| --- | --- | --- |
| 1 | C2-C3-C4-O5 67°; C3-C4-O5-C6 -175°; C4-O5-C6-O7 64°; O5-C6-O7-C8 61°; C6-O7-C8-C9 178° | 0.00 |
| 2 | C2-C3-C4-O5 66°; C3-C4-O5-C6 -108°; C4-O5-C6-O7 -70°; O5-C6-O7-C8 -66°; C6-O7-C8-C9 -172° | 0.52 |
| 3 | C2-C3-C4-O5 -177°; C3-C4-O5-C6 -86°; C4-O5-C6-O7 -68°; O5-C6-O7-C8 -66°; C6-O7-C8-C9 -180° | 0.65 |
| 4 | C2-C3-C4-O5 -179°; C3-C4-O5-C6 -170°; C4-O5-C6-O7 72°; O5-C6-O7-C8 82°; C6-O7-C8-C9 -73° | 0.79 |
| 5 | C2-C3-C4-O5 -66°; C3-C4-O5-C6 108°; C4-O5-C6-O7 71°; O5-C6-O7-C8 67°; C6-O7-C8-C9 176° | 2.10 |

### CC(=O)NCOC(=O)Cc1ccc(F)cc1

| conformer | shape | relative energy (kcal/mol) |
| --- | --- | --- |
| 1 | C1-C2-N4-C5 167°; C2-N4-C5-O6 -73°; N4-C5-O6-C7 -65°; C5-O6-C7-O8 -11°; O6-C7-C9-C10 -85° | 0.00 |
| 2 | C1-C2-N4-C5 174°; C2-N4-C5-O6 -90°; N4-C5-O6-C7 -70°; C5-O6-C7-O8 3°; O6-C7-C9-C10 77° | 1.34 |
| 3 | C1-C2-N4-C5 -173°; C2-N4-C5-O6 91°; N4-C5-O6-C7 70°; C5-O6-C7-O8 -2°; O6-C7-C9-C10 165° | 1.73 |
| 4 | C1-C2-N4-C5 174°; C2-N4-C5-O6 -91°; N4-C5-O6-C7 -69°; C5-O6-C7-O8 1°; O6-C7-C9-C10 -178° | 1.90 |
| 5 | C1-C2-N4-C5 -174°; C2-N4-C5-O6 91°; N4-C5-O6-C7 68°; C5-O6-C7-O8 -1°; O6-C7-C9-C10 -158° | 1.93 |

### C=C(CO/C=C\CC#N)c1ccc(OC)cc1

| conformer | shape | relative energy (kcal/mol) |
| --- | --- | --- |
| 1 | C1-C2-C3-O4 119°; C2-C3-O4-C5 93°; C3-O4-C5-C6 -147°; C5-C6-C7-C8 131°; C1-C2-C10-C11 125° | 0.00 |
| 2 | C1-C2-C3-O4 132°; C2-C3-O4-C5 -63°; C3-O4-C5-C6 136°; C5-C6-C7-C8 123°; C1-C2-C10-C11 -36° | 0.07 |
| 3 | C1-C2-C3-O4 132°; C2-C3-O4-C5 -63°; C3-O4-C5-C6 135°; C5-C6-C7-C8 129°; C1-C2-C10-C11 145° | 0.21 |
| 4 | C1-C2-C3-O4 7°; C2-C3-O4-C5 78°; C3-O4-C5-C6 175°; C5-C6-C7-C8 -119°; C1-C2-C10-C11 39° | 1.54 |

### C=CO[C@@H](/C=C/Cl)NC(C)=O

| conformer | shape | relative energy (kcal/mol) |
| --- | --- | --- |
| 1 | C1-C2-O3-C4 -1°; C2-O3-C4-C5 163°; O3-C4-C5-C6 -3°; O3-C4-N8-C9 122°; C4-N8-C9-C10 178° | 0.00 |
| 2 | C1-C2-O3-C4 167°; C2-O3-C4-C5 169°; O3-C4-C5-C6 -1°; O3-C4-N8-C9 99°; C4-N8-C9-C10 -176° | 0.36 |
| 3 | C1-C2-O3-C4 163°; C2-O3-C4-C5 168°; O3-C4-C5-C6 -1°; O3-C4-N8-C9 96°; C4-N8-C9-C10 -173° | 0.41 |
| 4 | C1-C2-O3-C4 -2°; C2-O3-C4-C5 161°; O3-C4-C5-C6 137°; O3-C4-N8-C9 120°; C4-N8-C9-C10 -174° | 0.45 |
| 5 | C1-C2-O3-C4 167°; C2-O3-C4-C5 170°; O3-C4-C5-C6 -123°; O3-C4-N8-C9 102°; C4-N8-C9-C10 -179° | 1.56 |